Calculated electron affinities of radicals (gas phase, 298.15 K, ±0.5 kcal/mol):

radical,anion,electron affinity (kcal/mol)
O=C([CH]C1CC1)c1cccc([N+](=O)[O-])c1,O=C([CH-]C1CC1)c1cccc([N+](=O)[O-])c1,52.7
O=C([CH]C1CC1)c1ccccc1,O=C([CH-]C1CC1)c1ccccc1,42.9
O=C([CH]CO)c1cccc(Br)c1,O=C([CH-]CO)c1cccc(Br)c1,60.0
[O]CCC(=O)c1cccc(Br)c1,O=C(CC[O-])c1cccc(Br)c1,60.3